Computed heats of reaction (isolated molecules, 298.15 K, from a machine-learned potential, ±3 kJ/mol):

reaction: reaction enthalpy (kJ/mol); ΔG (kJ/mol)
NC(C(=O)O)[N+](=O)[O-] + 3 [H][H] (hydrogen) -> NC(N)C(=O)O + 2 O (water): -455; -439
NC(C(=O)O)c1ccc(C(F)(F)F)cc1 + ClCl (chlorine) -> NC(C(=O)O)c1ccc(C(F)(F)F)c(Cl)c1 + Cl (hydrogen chloride): -109; -105
NC(C(=O)O)c1ccc(Cl)cc1 -> NCc1ccc(Cl)cc1 + O=C=O (carbon dioxide): -26; -72
NC(C(=O)O)c1ccc(F)cc1 + CO (methanol) -> COC(=O)C(N)c1ccc(F)cc1 + O (water): -22; -17
NC(C(=O)O)c1ccco1 + C (methane) -> CC(N)c1ccco1 + O=CO (formic acid): 27; 18
NC(C(=O)O)c1ccncc1 + ClCl (chlorine) -> NC(C(=O)O)c1ccnc(Cl)c1 + Cl (hydrogen chloride): -128; -125